## Geometry (computed, gas phase, Å, at the energy minimum)

56
C18H35NOSi
Si 2.53 0.28 -2.72
H -2.75 1.32 0.32
H 0.77 1.02 3.77
H -4.98 -0.69 2.39
H -5.18 0.30 0.95
H 1.74 2.35 -3.79
H -4.12 1.87 2.36
H 2.43 -1.03 -4.82
C -0.75 2.33 2.94
H 3.57 -1.34 -0.69
H -0.04 -2.61 1.29
C -0.33 -1.51 -0.56
H -3.45 -0.77 -0.22
C 3.94 1.13 -1.83
C -2.36 1.19 1.33
C 1.26 1.55 -3.24
H -1.42 2.20 3.79
C -3.56 -1.11 0.81
C 3.22 -0.54 -4.25
C -0.64 -0.13 0.02
H -1.17 0.43 -0.76
H 3.97 -1.29 -3.99
H -4.00 -2.11 0.78
H -0.19 3.25 3.11
H 0.76 1.98 -2.37
H -2.24 3.29 1.70
C -1.56 2.45 1.65
H -1.28 -2.00 -0.79
H -0.10 -0.66 -2.53
C 1.91 -1.97 0.53
H 0.30 0.41 0.18
C -3.56 0.95 2.23
H -1.26 -0.33 3.43
H 4.36 1.91 -2.46
C 0.19 1.14 2.85
H 2.48 -2.71 1.10
C 0.44 -1.34 -1.87
C -4.44 -0.15 1.61
H 3.70 0.19 -4.91
H -3.23 0.63 3.23
N 1.78 -0.83 -1.63
H 0.49 -2.32 -2.38
C 0.47 -2.46 0.34
H 2.67 -2.72 -1.33
H 0.92 1.31 2.05
O -2.30 -1.26 1.43
H 1.93 -1.04 1.09
H 0.50 1.12 -3.89
H 0.07 -0.99 2.51
H 4.75 0.45 -1.58
H -0.86 2.65 0.83
C 2.57 -1.75 -0.82
C -0.60 -0.14 2.58
C -1.47 -0.08 1.32
H 0.50 -3.43 -0.16
H 3.59 1.60 -0.90

Structure: C[Si](C)(C)N1CCC[C@@H](C[C@@]23CCCC[C@@H]2CCCO3)C1